Bonds broken and formed, calculated (isolated molecules, 298.15 K, bond dissociation enthalpies in kJ/mol, ±2 kJ/mol):

C=CN(C)CC(=C)C + hydrogen peroxide (OO) -> C=C(C)O + C=CN(C)CO: ΔH -246 kJ/mol
  broken: C-C in C=CN(C)CC(=C)C 374, O-O in hydrogen peroxide (OO) 210
  formed: C-O in C=C(C)O 459, C-O in C=CN(C)CO 371